# Enthalpies of isomers (calculated, gas phase, 298.15 K)

## C8H16BNO2 (±2 kJ/mol)

| isomer | enthalpy above the lowest of these (kJ/mol) |
| --- | --- |
| OB(O)[C@H]1CCC[C@@H]2CCN[C@@H]21 | 0.0 |
| OB(O)[C@]12CCCC[C@H]1CCN2 | 14.0 |
| CN[C@H]1[C@H]2CC[C@@H](B(O)O)C[C@H]21 | 130.7 |
| C=C[C@H](N/C=C/C(C)C)B(O)O | 135.3 |
| CN(/C=C/C1CCC1)CB(O)O | 182.2 |

## C12H21N (±1 kJ/mol)

| isomer | enthalpy above the lowest of these (kJ/mol) |
| --- | --- |
| C1CC[C@]23CNC[C@H]2CCC[C@H]3C1 | 0.0 |
| C1CC[C@]23CNC[C@H]2CCC[C@@H]3C1 | 0.6 |
| C1CC[C@]23CNC[C@@H]2CCC[C@@H]3C1 | 10.7 |
| C1CC[C@]23CNC[C@@H]2CCC[C@H]3C1 | 75.9 |

## C4H6O3S (±0.8 kJ/mol)

| isomer | enthalpy above the lowest of these (kJ/mol) |
| --- | --- |
| C[S@](=O)C(=O)[C@H]1CO1 | 0.0 |
| C[S@](=O)C(=O)[C@@H]1CO1 | 1.7 |

## C10H17F2NS (±1 kJ/mol)

| isomer | enthalpy above the lowest of these (kJ/mol) |
| --- | --- |
| C=C[C@H]1C[C@@](C(F)F)([C@H](C)N)CCS1 | 0.0 |
| C=C[C@H]1C[C@@](C(F)F)([C@@H](C)N)CCS1 | 1.6 |
| C=C[C@H]1C[C@](C(F)F)([C@@H](C)N)CCS1 | 2.4 |
| C=C[C@H]1C[C@](C(F)F)([C@H](C)N)CCS1 | 7.8 |